Reaction enthalpies from bond strengths (calculated, gas phase, 298.15 K, bond dissociation enthalpies in kJ/mol, ±1.8 kJ/mol)

CC(F)=C=O + water, O → CC(O)=C=O + hydrogen fluoride, F
Broken: C-F in CC(F)=C=O 419.7, O-H in water, O 496.4
Formed: C-O in CC(O)=C=O 363.1, F-H in hydrogen fluoride, F 570.3
ΔH = 916.1 - 933.4 = -17.3 kJ/mol